## Electron affinities of radicals (calculated, isolated molecules, 298.15 K, ±2 kJ/mol)

radical: anion; electron affinity (kJ/mol)
C=C[C](O)C(=O)OCNC(C)=O: C=C[C-](O)C(=O)OCNC(C)=O; 178.2
[CH2]C(=O)NCOC(=O)C(O)C=C: C=CC(O)C(=O)OCNC([CH2-])=O; 198.5
CCOc1cc([S])c2ccccc2c1: CCOc1cc([S-])c2ccccc2c1; 240.3
C=CC([O])C(=O)OCNC(C)=O: C=CC([O-])C(=O)OCNC(C)=O; 262.8
C=CC(O)C(=O)OC[N]C(C)=O: C=CC(O)C(=O)OC[N-]C(C)=O; 321.7